Electron affinities of radicals (calculated, isolated molecules, 298.15 K, ±0.5 kcal/mol)

radical         anion            electron affinity (kcal/mol)
FC(F)C1CCC[N]1  FC(F)C1CCC[N-]1  26.7